Electron affinities of radicals, computed (gas phase, 298.15 K, ±0.5 kcal/mol)

| radical | anion | electron affinity (kcal/mol) |
| --- | --- | --- |
| CN(C)c1cccc(C(=O)[N]CC(F)(F)F)c1 | CN(C)c1cccc(C(=O)[N-]CC(F)(F)F)c1 | 77.4 |
| [CH2]C(=O)N1CCOC(C=O)C1 | [CH2-]C(=O)N1CCOC(C=O)C1 | 45.1 |
| CC(=O)N1CCO[C](C=O)C1 | CC(=O)N1CCO[C-](C=O)C1 | 44.2 |